# Geometry and vibrations, calculated (gas phase, Å, at the energy minimum)

## O=C(N[C@@H]1N[C@@H]2CCCC[C@@H]2[C@H](C(=O)O)S1)[C@H]1CCCSC1, C15H24N2O3S2

46
O=C(N[C@@H]1N[C@@H]2CCCC[C@@H]2[C@H](C(=O)O)S1)[C@H]1CCCSC1
O 1.870 1.323 1.635
C 1.920 0.136 1.365
N 1.153 -0.433 0.389
C 0.177 0.316 -0.344
N -1.163 0.029 0.060
C -2.160 0.941 -0.506
C -3.535 0.333 -0.235
C -4.664 1.094 -0.912
C -4.419 1.149 -2.413
C -3.119 1.890 -2.695
C -1.885 1.312 -1.986
C -1.174 0.206 -2.793
C -1.933 -1.097 -2.924
O -2.099 -1.929 -2.068
O -2.432 -1.241 -4.167
S 0.497 -0.078 -2.131
C 2.870 -0.812 2.070
C 4.307 -0.455 1.674
C 5.346 -1.355 2.334
C 5.292 -1.284 3.853
S 3.700 -1.832 4.508
C 2.657 -0.691 3.578
H 1.211 -1.423 0.228
H 0.390 1.368 -0.168
H -1.400 -0.919 -0.217
H -2.099 1.880 0.056
H -3.547 -0.700 -0.589
H -3.672 0.299 0.846
H -4.720 2.114 -0.518
H -5.617 0.614 -0.691
H -4.381 0.132 -2.813
H -5.240 1.654 -2.924
H -2.924 1.945 -3.768
H -3.244 2.920 -2.350
H -1.136 2.109 -1.974
H -1.019 0.586 -3.801
H -2.898 -2.088 -4.179
H 2.661 -1.843 1.770
H 4.483 0.587 1.954
H 4.405 -0.514 0.589
H 5.195 -2.390 2.020
H 6.341 -1.053 2.000
H 6.039 -1.935 4.305
H 5.482 -0.265 4.195
H 1.630 -0.935 3.845
H 2.852 0.334 3.891

Vibrational wavenumbers, cm⁻¹: 7, 25, 28, 33, 52, 79, 93, 114, 150, 156, 169, 180, 197, 214, 240, 268, 284, 300, 321, 329, 349, 355, 374, 381, 438, 441, 456, 470, 483, 518, 540, 596, 614, 628, 674, 690, 700, 714, 740, 777, 785, 802, 808, 836, 844, 848, 870, 881, 887, 896, 928, 942, 943, 961, 988, 1021, 1038, 1061, 1066, 1074, 1099, 1103, 1107, 1119, 1127, 1131, 1152, 1157, 1167, 1179, 1196, 1219, 1233, 1238, 1248, 1269, 1272, 1279, 1292, 1298, 1300, 1324, 1326, 1344, 1348, 1354, 1365, 1371, 1384, 1386, 1392, 1394, 1402, 1409, 1416, 1431, 1470, 1472, 1486, 1488, 1499, 1500, 1501, 1513, 1525, 1551, 1747, 1802, 3004, 3019, 3021, 3028, 3032, 3033, 3034, 3036, 3039, 3049, 3057, 3070, 3073, 3082, 3085, 3085, 3092, 3098, 3108, 3114, 3119, 3485, 3636, 3760
Zero-point energy: 1030.0 kJ/mol
Entropy at 298.15 K (vibrations below 60 cm^-1 counted as 60): 633.7 J/(mol K)
Rotational constants (GHz): 0.592, 0.096, 0.092

## O=C(N[C@@H]1N[C@@H]2CCCC[C@H]2[C@H](C(=O)O)S1)[C@H]1CCCSC1, C15H24N2O3S2

46
O=C(N[C@@H]1N[C@@H]2CCCC[C@H]2[C@H](C(=O)O)S1)[C@H]1CCCSC1
O 0.054 1.408 1.226
C -0.735 1.858 0.412
N -1.104 1.184 -0.713
C -0.536 -0.077 -1.114
N -0.541 -1.025 -0.049
C -0.051 -2.346 -0.424
C -0.174 -3.263 0.785
C 0.252 -4.689 0.464
C 1.664 -4.722 -0.104
C 1.779 -3.809 -1.319
C 1.382 -2.371 -0.979
C 1.498 -1.475 -2.215
C 2.866 -1.532 -2.849
O 3.079 -1.818 -3.997
O 3.847 -1.233 -1.975
S 1.137 0.269 -1.830
C -1.379 3.219 0.594
C -2.177 3.227 1.900
C -2.844 4.568 2.181
C -1.839 5.704 2.290
S -0.915 5.948 0.757
C -0.269 4.271 0.606
H -1.700 1.653 -1.372
H -1.141 -0.473 -1.931
H -0.019 -0.639 0.732
H -0.716 -2.721 -1.214
H 0.458 -2.863 1.586
H -1.203 -3.229 1.143
H 0.185 -5.308 1.360
H -0.440 -5.116 -0.268
H 1.944 -5.741 -0.374
H 2.371 -4.389 0.661
H 1.126 -4.180 -2.118
H 2.798 -3.833 -1.711
H 2.057 -1.981 -0.211
H 0.802 -1.812 -2.985
H 4.674 -1.284 -2.470
H -2.051 3.434 -0.242
H -1.493 2.971 2.712
H -2.933 2.440 1.862
H -3.403 4.497 3.117
H -3.560 4.802 1.391
H -1.132 5.516 3.100
H -2.335 6.653 2.491
H 0.420 4.060 1.424
H 0.298 4.249 -0.325

Vibrational wavenumbers, cm⁻¹: 9, 25, 36, 42, 58, 83, 86, 112, 122, 148, 174, 181, 200, 225, 235, 263, 286, 301, 333, 344, 354, 356, 367, 377, 393, 424, 451, 460, 491, 514, 535, 550, 597, 607, 635, 689, 703, 717, 722, 782, 798, 805, 842, 844, 847, 861, 870, 877, 882, 910, 932, 935, 958, 968, 976, 992, 1063, 1065, 1066, 1073, 1089, 1102, 1104, 1119, 1120, 1129, 1150, 1167, 1174, 1201, 1210, 1210, 1226, 1239, 1250, 1251, 1270, 1281, 1297, 1298, 1302, 1319, 1325, 1335, 1350, 1360, 1364, 1370, 1378, 1380, 1385, 1386, 1390, 1399, 1405, 1409, 1469, 1472, 1486, 1487, 1492, 1495, 1501, 1506, 1510, 1549, 1740, 1811, 2975, 3011, 3016, 3023, 3028, 3030, 3033, 3037, 3037, 3039, 3052, 3057, 3061, 3072, 3075, 3080, 3084, 3087, 3090, 3109, 3110, 3494, 3657, 3770
Zero-point energy: 1027.8 kJ/mol
Entropy at 298.15 K (vibrations below 60 cm^-1 counted as 60): 637.2 J/(mol K)
Rotational constants (GHz): 0.487, 0.106, 0.092

## C=C(C)[C@@H]1C=C1C1CC1, C9H12

21
C=C(C)[C@@H]1C=C1C1CC1
C 1.729 2.056 0.575
C 0.881 1.406 -0.228
C -0.362 2.051 -0.763
C 1.142 -0.005 -0.624
C 0.583 -0.583 -1.904
C 0.002 -0.976 -0.816
C -0.987 -1.722 -0.064
C -0.567 -2.296 1.272
C -1.483 -1.118 1.232
H 2.624 1.574 0.946
H 1.552 3.079 0.874
H -0.454 3.073 -0.404
H -1.252 1.493 -0.468
H -0.351 2.062 -1.855
H 2.089 -0.392 -0.250
H 0.668 -0.596 -2.975
H -1.695 -2.296 -0.643
H 0.455 -2.126 1.573
H -0.977 -3.258 1.538
H -2.523 -1.269 1.477
H -1.072 -0.158 1.507

Vibrational wavenumbers, cm⁻¹: 63, 75, 91, 176, 206, 238, 264, 394, 448, 473, 537, 571, 652, 710, 761, 794, 816, 836, 881, 894, 903, 960, 987, 992, 1030, 1058, 1061, 1067, 1086, 1127, 1128, 1209, 1214, 1225, 1332, 1345, 1376, 1412, 1453, 1470, 1483, 1498, 1508, 1692, 1840, 3030, 3066, 3089, 3130, 3140, 3148, 3154, 3181, 3228, 3239, 3252, 3281
Zero-point energy: 474.2 kJ/mol
Entropy at 298.15 K (vibrations below 60 cm^-1 counted as 60): 400.9 J/(mol K)
Rotational constants (GHz): 2.647, 1.128, 1.021